Reaction enthalpies from bond strengths, computed (gas phase, 298.15 K, bond dissociation enthalpies in kcal/mol, machine-learned potential, ±0.5 kcal/mol):

CC(C)C1COOC1 + [H][H] -> C1COOC1 + CCC
Broken: C-C in CC(C)C1COOC1 87.7, H-H in [H][H] 104.1
Formed: C-H in C1COOC1 100.1, C-H in CCC 98.4
ΔH = 191.8 - 198.5 = -6.7 kcal/mol